Computed proton affinities of CN=CCN (isolated molecules, 298.15 K, ±0.017 eV)

ion formed	atom	proton affinity (eV)
C[NH+]=CCN	N	9.991
CN=CC[NH3+]	N	9.733